Calculated positions (Å) and forces (meV/Å, ±9), distorted molecules. Atoms in the order of the SMILES, hydrogens last

**[SiH3][C@@H]1CC[C@@H]1C1CCC1**

Energy above the relaxed shape: 277 meV

atom  x (Å)   y (Å)   z (Å)   Fx (meV/Å)  Fy (meV/Å)  Fz (meV/Å)
Si1   -1.083  2.339   0.342   153         -392        335
C2    -0.175  1.064   1.387   1466        719         -1324
C3    1.295   1.566   1.758   -1009       -1218       -177
C4    1.837   0.695   0.600   -721        -1528       1096
C5    0.485   -0.154  0.641   702         1466        167
C6    -0.077  -0.626  -0.653  -1248       40          -1013
C7    0.546   -1.845  -1.344  187         -892        943
C8    -0.860  -2.327  -1.769  -454        483         -8
C9    -1.455  -1.409  -0.653  1711        -1125       1152
H10   -2.314  1.779   -0.218  -283        -58         -100
H11   -1.427  3.499   1.192   46          14          -44
H12   -0.245  2.766   -0.781  162         177         -138
H13   -0.771  0.800   2.206   -923        -372        1293
H14   1.479   2.618   1.741   188         683         -41
H15   1.552   1.159   2.740   187         101         -191
H16   1.892   1.202   -0.336  174         520         -602
H17   2.740   0.104   0.792   -80         362         -148
H18   0.578   -0.973  1.355   59          -150        -75
H19   -0.172  0.182   -1.423  230         -282        710
H20   1.043   -2.518  -0.595  -674        420         -530
H21   1.273   -1.668  -2.101  507         215         -714
H22   -1.179  -1.903  -2.738  419         -395        236
H23   -1.075  -3.403  -1.731  17          402         -49
H24   -2.369  -0.881  -0.812  -521        291         -118
H25   -1.479  -1.995  0.302   -295        517         -661

**CC(=O)C[C@@H](O)C(=O)CCl**

Energy above the relaxed shape: 4464 meV

atom  x (Å)   y (Å)   z (Å)   Fx (meV/Å)  Fy (meV/Å)  Fz (meV/Å)
C1    -1.840  -1.927  0.549   662         -6780       -4043
C2    -0.678  -1.108  0.624   -5038       8260        4451
O3    -0.945  -0.132  1.497   2715        -2828       -2408
C4    0.317   -0.863  -0.402  3831        -5642       3501
C5    0.514   0.398   -0.972  -4517       3170        -4099
O6    -0.819  0.421   -1.923  637         4511        2665
C7    0.377   1.722   -0.090  -331        -2933       -3289
O8    -0.447  2.538   -0.325  -1571       1271        -413
C9    1.347   1.864   0.881   5694        -744        3511
Cl10  3.086   1.171   0.238   -1448       699         343
H11   -2.729  -2.123  1.106   386         965         1985
H12   -1.278  -2.991  0.418   -1546       1246        425
H13   -2.353  -1.979  -0.447  1126        782         17
H14   0.310   -1.753  -1.052  105         875         -484
H15   1.292   -1.056  0.242   -1162       66          -1080
H16   1.288   0.371   -1.741  203         525         649
H17   -1.219  1.434   -1.626  1507        -3977       -1261
H18   1.688   2.823   1.252   -674        211         -277
H19   1.269   1.152   1.709   -578        324         -191